Electron affinities of radicals, calculated (isolated molecules, 298.15 K, ±0.02 eV):

radical	anion	electron affinity (eV)
[CH2]C(=O)ONC(=O)NCN	[CH2-]C(=O)ONC(=O)NCN	2.691
CC(=O)O[N]C(=O)NCN	CC(=O)O[N-]C(=O)NCN	2.785
CC(=O)ONC(=O)[N]CN	CC(=O)ONC(=O)[N-]CN	3.082